Computed enthalpies of isomers of C13H13FN6O3 (isolated molecules, 298.15 K, from a machine-learned potential, ±0.3 kcal/mol)

{"isomer": "O=C(Nc1cnnc(C(=O)[C@H]2CC[C@@H](O)C2)c1F)c1ncn[nH]1", "delta_h_relative_to_the_lowest_isomer_listed_kcal_per_mol": 0.0}
{"isomer": "O=C(Nc1cnnc(C(=O)[C@H]2CC[C@H](O)C2)c1F)c1ncn[nH]1", "delta_h_relative_to_the_lowest_isomer_listed_kcal_per_mol": 1.3}